**Reaction energies (calculated, gas phase, 298.15 K, ±0.7 kcal/mol)**

reaction                                                                                         type                                             ΔH (kcal/mol)  Gibbs energy of reaction (kcal/mol)
Clc1cccc2cc[nH]c12 + chlorine (ClCl) ⇌ Clc1c[nH]c2c(Cl)cccc12 + hydrogen chloride (Cl)           chlorination of the aromatic ring                -27.0          -26.7
Clc1cccc2cc[nH]c12 + nitric acid (O[N+](=O)[O-]) ⇌ O=[N+]([O-])c1cc(Cl)c2[nH]ccc2c1 + water (O)  nitration of the aromatic ring with nitric acid  -31.0          -29.6
Clc1cccc2cc[nH]c12 + chlorine (ClCl) ⇌ Clc1cc(Cl)c2[nH]ccc2c1 + hydrogen chloride (Cl)           chlorination of the aromatic ring                -28.7          -28.2
Clc1cccc2cc[nH]c12 + nitric acid (O[N+](=O)[O-]) ⇌ O=[N+]([O-])c1cc2cccc(Cl)c2[nH]1 + water (O)  nitration of the aromatic ring with nitric acid  -28.7          -27.3